## Computed tautomers (gas phase, 298.15 K, ±1.7 kJ/mol)

tautomer A,tautomer B,ΔH (A to B) (kJ/mol),ΔG (A to B) (kJ/mol),B at equilibrium (%)
O=C(O)C1CCC(F)N1,OC(O)=C1CCC(F)N1,105,103,<1